Distorted molecules: computed positions (pm) and forces (nN, ±0.014); atoms in the order of the SMILES, hydrogens last

**COC(=O)c1cc(C(N)=O)n[nH]1**

Energy above the relaxed shape: 58 zJ

atom	x (pm)	y (pm)	z (pm)	Fx (nN)	Fy (nN)	Fz (nN)
C1	-178.3	123.2	-335.0	-1.876	-3.676	1.226
O2	-121.3	47.6	-223.6	0.658	1.931	1.479
C3	-64.4	127.8	-127.7	-0.727	-0.644	-2.254
O4	-58.9	248.5	-135.7	-0.096	-0.687	0.276
C5	-6.4	50.9	-17.1	-1.467	-0.722	-1.758
C6	-1.3	-83.1	14.7	0.815	2.054	0.830
C7	69.3	-84.5	135.9	-0.160	-3.060	-0.781
C8	106.4	-208.5	214.0	-0.214	5.217	0.229
N9	169.4	-176.7	328.5	0.255	-2.526	0.529
O10	75.8	-317.3	178.1	-0.599	-3.476	-1.021
N11	105.8	34.6	175.2	-0.486	3.132	-0.646
N12	55.0	117.5	78.7	2.690	2.789	3.856
H13	-100.6	171.9	-386.1	1.260	1.489	-0.947
H14	-219.2	40.2	-397.2	0.258	1.481	0.522
H15	-258.1	188.2	-297.9	0.603	-0.016	-0.419
H16	-37.3	-161.8	-42.2	-0.937	-2.055	-1.151
H17	198.6	-255.5	383.1	0.241	0.247	0.448
H18	194.2	-84.4	352.6	0.257	1.206	0.103
H19	68.8	220.9	87.8	-0.476	-2.685	-0.522

**C#CCC1=CCC[C@H]1C(C)(C)C**

Energy above the relaxed shape: 558 zJ

atom	x (pm)	y (pm)	z (pm)	Fx (nN)	Fy (nN)	Fz (nN)
C1	-169.1	-137.8	-327.3	-0.019	-0.017	-0.031
C2	-63.8	-135.5	-268.8	0.031	0.008	0.025
C3	63.0	-131.6	-195.6	0.002	-0.003	-0.017
C4	43.3	-122.8	-46.4	0.205	0.417	-0.202
C5	102.5	-204.8	40.9	-0.177	0.132	0.004
C6	58.1	-179.7	182.1	0.064	0.150	-0.075
C7	-67.0	-92.4	161.6	0.065	0.732	0.328
C8	-51.2	-26.1	22.7	-3.581	-2.939	-2.205
C9	-41.9	117.0	3.3	16.164	2.260	10.758
C10	120.7	137.7	115.4	-0.833	-0.115	-0.557
C11	-117.9	205.7	88.1	-4.888	0.953	-1.048
C12	25.5	176.1	-110.7	-2.617	0.499	-4.238
H13	-261.3	-140.8	-379.8	-0.020	0.010	-0.004
H14	119.9	-221.8	-218.2	-0.010	0.013	0.020
H15	121.3	-47.5	-233.1	0.005	-0.013	-0.007
H16	173.6	-281.7	13.5	-0.066	0.016	-0.029
H17	135.7	-128.2	239.3	-0.013	0.039	-0.023
H18	35.5	-272.0	235.4	-0.071	0.013	-0.035
H19	-154.8	-157.0	159.7	0.028	0.054	-0.104
H20	-81.5	-20.4	241.9	0.054	-0.037	-0.026
H21	-146.9	-25.3	-30.3	-1.551	-2.856	-0.372
H22	201.3	73.5	79.7	-0.241	-0.195	-0.337
H23	101.2	113.4	219.9	-0.401	-0.083	-0.030
H24	155.7	241.0	111.5	-0.435	0.144	-0.359
H25	-206.2	201.1	24.0	-2.432	1.615	0.949
H26	-87.3	310.2	95.8	0.538	-0.488	-0.520
H27	-146.4	171.9	187.6	0.338	-0.495	-0.361
H28	34.4	284.7	-107.3	-0.289	-0.241	0.409
H29	-53.9	150.6	-181.1	0.435	0.974	-2.764
H30	119.6	137.4	-149.3	-0.283	-0.549	0.848

**C=C[C@@H](C[C@@H](C=C)B(O)O)C1CC1**

Energy above the relaxed shape: 1278 zJ

atom	x (pm)	y (pm)	z (pm)	Fx (nN)	Fy (nN)	Fz (nN)
C1	85.4	255.5	56.2	9.708	24.058	-1.786
C2	38.7	151.1	77.3	-11.420	-27.285	3.331
C3	76.1	8.7	-7.6	-1.048	11.176	-5.076
C4	-47.7	-32.7	-97.0	1.093	1.225	9.996
C5	-172.5	-64.7	-5.9	-1.997	-5.949	-8.673
C6	-137.3	-174.0	90.1	0.775	3.264	6.130
C7	-193.3	-289.0	127.0	-7.514	6.500	-17.135
B8	-283.2	43.3	29.8	4.145	0.887	2.070
O9	-361.5	13.1	140.4	-0.737	9.558	-4.416
O10	-262.9	169.4	-25.2	-2.139	-1.041	0.467
C11	196.0	47.3	-113.9	1.046	-9.680	14.782
C12	345.6	47.8	-43.5	-13.653	-11.516	0.219
C13	280.7	-70.6	-129.4	7.033	3.465	-6.519
H14	171.4	287.8	-4.7	-0.960	-1.182	-0.208
H15	51.8	340.0	120.0	0.278	-0.484	-0.863
H16	-46.6	127.8	156.0	2.880	1.322	-2.545
H17	108.5	-52.0	67.1	1.291	-3.888	2.526
H18	-59.9	30.9	-174.2	-1.823	5.765	-2.912
H19	-4.8	-99.4	-158.3	1.218	-6.957	-2.351
H20	-241.9	-125.0	-100.5	1.950	1.899	3.890
H21	-78.2	-130.7	178.4	-0.039	-0.832	-2.200
H22	-267.7	-330.6	32.4	2.752	1.306	4.576
H23	-169.3	-355.2	187.7	3.677	-8.439	9.488
H24	-357.0	-72.8	161.1	0.611	-7.833	1.946
H25	-192.6	176.9	-91.8	-0.768	-0.684	1.105
H26	169.5	119.1	-170.9	-1.996	6.944	-7.341
H27	399.9	119.6	-66.7	8.361	9.127	-4.138
H28	336.7	14.3	54.9	0.261	0.560	2.557
H29	271.8	-162.6	-68.9	-0.410	0.906	-1.669
H30	338.3	-63.1	-240.0	-2.573	-2.191	4.752